Calculated conformers (gas phase, atoms numbered as in the SMILES, hydrogens last, from a machine-learned potential, ±0.4 kJ/mol):

OCCC(O)(O)CF

conformer	shape	relative energy (kJ/mol)
1	H9-O1-C2-C3 -171°; O1-C2-C3-C4 63°; C2-C3-C4-O5 56°; C3-C4-O5-H14 -171°; C3-C4-O6-H15 38°; hydrogen bond O6-H···O1 1.90 Å	0.0
2	H9-O1-C2-C3 -74°; O1-C2-C3-C4 -63°; C2-C3-C4-O5 63°; C3-C4-O5-H14 -40°; C3-C4-O6-H15 170°; hydrogen bond O5-H···O1 1.93 Å	2.8
3	H9-O1-C2-C3 -55°; O1-C2-C3-C4 76°; C2-C3-C4-O5 64°; C3-C4-O5-H14 170°; C3-C4-O6-H15 -172°; hydrogen bond O1-H···O6 2.04 Å	6.7
4	H9-O1-C2-C3 47°; O1-C2-C3-C4 -67°; C2-C3-C4-O5 58°; C3-C4-O5-H14 74°; C3-C4-O6-H15 168°; hydrogen bond O1-H···O5 2.03 Å	7.7
5	H9-O1-C2-C3 -50°; O1-C2-C3-C4 72°; C2-C3-C4-O5 -174°; C3-C4-O5-H14 43°; C3-C4-O6-H15 -167°; hydrogen bond O1-H···O6 2.01 Å	10.6

N#C[C@H]1CCC[C@H](CN)O1

conformer	shape	relative energy (kJ/mol)
1	C6-C7-C8-N9 179°; C7-C8-N9-H21 -62°; C2 on C3 axial; C8 on C7 equatorial	0.0
2	C6-C7-C8-N9 -59°; C7-C8-N9-H21 178°; C2 on C3 axial; C8 on C7 equatorial	1.5
3	C6-C7-C8-N9 66°; C7-C8-N9-H21 74°; C2 on C3 axial; C8 on C7 equatorial	4.4
4	C6-C7-C8-N9 -51°; C7-C8-N9-H21 85°; C2 on C3 axial; C8 on C7 equatorial	11.9
5	C6-C7-C8-N9 176°; C7-C8-N9-H21 -63°	19.9

O=C(O[C@]1(S)CCc2nnccc21)c1cncc2c1NCC2

conformer	shape	relative energy (kJ/mol)
1	O1-C2-O3-C4 2°; C2-O3-C4-S5 69°; O3-C4-S5-H23 -74°; O1-C2-C14-C15 -176°; hydrogen bond N20-H···O1 2.17 Å	0.0
2	O1-C2-O3-C4 1°; C2-O3-C4-S5 69°; O3-C4-S5-H23 -73°; O1-C2-C14-C15 176°; hydrogen bond N20-H···O1 2.17 Å	0.1
3	O1-C2-O3-C4 -6°; C2-O3-C4-S5 -59°; O3-C4-S5-H23 78°; O1-C2-C14-C15 176°; hydrogen bond N20-H···O1 2.17 Å	2.2
4	O1-C2-O3-C4 2°; C2-O3-C4-S5 -67°; O3-C4-S5-H23 66°; O1-C2-C14-C15 176°; hydrogen bond N20-H···O1 2.17 Å	2.5